Conformers (computed, gas phase, atoms numbered as in the SMILES, hydrogens last, ±0.4 kJ/mol)

O=C(O)[C@H](CCCO)C(F)(F)F

conformer	shape	energy above the lowest (kJ/mol)
1	O1-C2-O3-H13 2°; O1-C2-C4-C5 33°; C2-C4-C5-C6 76°; C4-C5-C6-C7 -66°; C5-C6-C7-O8 -59°; hydrogen bond O8-H···O1 2.06 Å	0.00
2	O1-C2-O3-H13 2°; O1-C2-C4-C5 46°; C2-C4-C5-C6 60°; C4-C5-C6-C7 56°; C5-C6-C7-O8 53°	4.78
3	O1-C2-O3-H13 2°; O1-C2-C4-C5 42°; C2-C4-C5-C6 65°; C4-C5-C6-C7 177°; C5-C6-C7-O8 -61°	6.21
4	O1-C2-O3-H13 2°; O1-C2-C4-C5 43°; C2-C4-C5-C6 66°; C4-C5-C6-C7 -179°; C5-C6-C7-O8 178°	8.27
5	O1-C2-O3-H13 1°; O1-C2-C4-C5 52°; C2-C4-C5-C6 176°; C4-C5-C6-C7 -56°; C5-C6-C7-O8 -52°	8.93

C[S@](=O)c1ccc(-c2cccs2)s1

conformer	shape	energy above the lowest (kJ/mol)
1	C1-S2-C4-C5 113°; C6-C7-C8-C9 -157°	0.00
2	C1-S2-C4-C5 115°; C6-C7-C8-C9 168°	0.01
3	C1-S2-C4-C5 -107°; C6-C7-C8-C9 -29°	1.74

N[C@H]1CCCCN1B(O)O

conformer	shape	energy above the lowest (kJ/mol)
1	H11-N1-C2-C3 173°; C6-N7-B8-O9 176°; N7-B8-O9-H22 179°; N7-B8-O10-H23 0°; N1 on C2 axial; B8 on N7 equatorial	0.00
2	H11-N1-C2-C3 -61°; C6-N7-B8-O9 178°; N7-B8-O9-H22 179°; N7-B8-O10-H23 -179°; N1 on C2 axial; B8 on N7 equatorial	6.02
3	H11-N1-C2-C3 176°; C6-N7-B8-O9 -4°; N7-B8-O9-H22 178°; N7-B8-O10-H23 178°; N1 on C2 axial; B8 on N7 equatorial	6.42

C=C[C@H](Br)CCc1ccccc1

conformer	shape	energy above the lowest (kJ/mol)
1	C1-C2-C3-Br4 -117°; C2-C3-C5-C6 -176°; C3-C5-C6-C7 58°; C5-C6-C7-C8 -103°	0.00
2	C1-C2-C3-Br4 -114°; C2-C3-C5-C6 -64°; C3-C5-C6-C7 -62°; C5-C6-C7-C8 112°	1.73
3	C1-C2-C3-Br4 120°; C2-C3-C5-C6 -176°; C3-C5-C6-C7 58°; C5-C6-C7-C8 -103°	2.96
4	C1-C2-C3-Br4 -116°; C2-C3-C5-C6 -176°; C3-C5-C6-C7 176°; C5-C6-C7-C8 -88°	4.59
5	C1-C2-C3-Br4 -116°; C2-C3-C5-C6 -65°; C3-C5-C6-C7 -179°; C5-C6-C7-C8 -88°	5.19